**Electron affinities of radicals, calculated (isolated molecules, 298.15 K, machine-learned potential, ±1.9 kJ/mol)**

radical	anion	electron affinity (kJ/mol)
COC(C)=NCc1ccc([NH])cc1	COC(C)=NCc1ccc([NH-])cc1	162
[NH]C(=O)CN=CCF	[NH-]C(=O)CN=CCF	308
NC(=O)[CH]N=CCF	NC(=O)[CH-]N=CCF	200